# Deprotonation enthalpies, calculated (gas phase, 298.15 K, machine-learned potential, ±2 kJ/mol)

## O=C(C=CCO)CCl

ion formed: atom; deprotonation enthalpy (kJ/mol)
O=C(C=CCO)[CH-]Cl: C; 1440
O=C(C=CC[O-])CCl: O; 1511

## O=C(C=CCO)CS

O=C(C=CCO)C[S-]: S; 1413
O=C(C=CCO)[CH-]S: C; 1438
O=C(C=CC[O-])CS: O; 1504

## O=C(C=CCc1ccccc1)CC1CO1

O=C(C=CCc1ccccc1)[CH-]C1CO1: C; 1466

## O=C(C=CCc1ccccc1)CCl

O=C(C=CCc1ccccc1)[CH-]Cl: C; 1470

## O=C(C=CCc1ccccc1)CF

O=C(C=CCc1ccccc1)[CH-]F: C; 1497

## O=C(C=CCc1ccccc1)CS

O=C(C=CCc1ccccc1)C[S-]: S; 1423
O=C(C=CCc1ccccc1)[CH-]S: C; 1451